**Bond lengths and angles (computed, gas phase, atoms numbered as in the SMILES, hydrogens last)**

CP(C)/C=C\B(O)O:

bond,length (Å)
C1-P2,1.834
P2-C3,1.833
P2-C4,1.817
C4=C5,1.344
C5-B6,1.572
B6-O7,1.359
B6-O8,1.364

angle,value (degrees)
C1-P2-C3,99.7
C1-P2-C4,99.5
C3-P2-C4,99.6
P2-C4-C5,124.6
C4-C5-B6,128.1
C5-B6-O7,126.1
C5-B6-O8,115.6
O7-B6-O8,118.4

CS(=O)(=O)/C=C/B(O)O:

bond,length (Å)
C1-S2,1.765
S2=O3,1.433
S2=O4,1.434
S2-C5,1.762
C5=C6,1.334
C6-B7,1.567
B7-O8,1.363
B7-O9,1.357

angle,value (degrees)
C1-S2-O3,107.9
C1-S2-O4,108.0
C1-S2-C5,103.2
O3-S2-O4,120.5
O3-S2-C5,107.5
O4-S2-C5,108.5
S2-C5-C6,120.8
C5-C6-B7,121.7
C6-B7-O8,122.8
C6-B7-O9,118.3
O8-B7-O9,118.9

CS(=O)(=O)/C=C\B(O)O:

bond,length (Å)
C1-S2,1.764
S2=O3,1.430
S2=O4,1.444
S2-C5,1.765
C5=C6,1.338
C6-B7,1.583
B7-O8,1.348
B7-O9,1.362

angle,value (degrees)
C1-S2-O3,108.6
C1-S2-O4,107.2
C1-S2-C5,104.4
O3-S2-O4,119.2
O3-S2-C5,107.0
O4-S2-C5,109.6
S2-C5-C6,125.9
C5-C6-B7,131.8
C6-B7-O8,126.7
C6-B7-O9,113.5
O8-B7-O9,119.7

NC/C=C/B(O)O:

bond,length (Å)
N1-C2,1.456
C2-C3,1.497
C3=C4,1.339
C4-B5,1.553
B5-O6,1.371
B5-O7,1.364

angle,value (degrees)
N1-C2-C3,112.6
C2-C3-C4,125.8
C3-C4-B5,121.8
C4-B5-O6,123.0
C4-B5-O7,119.6
O6-B5-O7,117.4

O=[N+]([O-])c1ccc(/C=C/B(O)O)cc1:

bond,length (Å)
O1=N2,1.222
N2-O3,1.222
N2-C4,1.467
C4:C5,1.389
C5:C6,1.384
C6:C7,1.401
C7-C8,1.467
C8=C9,1.344
C9-B10,1.557
B10-O11,1.367
B10-O12,1.361
C7:C13,1.398
C13:C14,1.388
C14:C4,1.384

angle,value (degrees)
O1-N2-O3,124.8
O1-N2-C4,117.6
O3-N2-C4,117.6
N2-C4-C5,118.9
N2-C4-C14,118.9
C5-C4-C14,122.2
C4-C5-C6,118.7
C5-C6-C7,121.0
C6-C7-C8,122.9
C6-C7-C13,118.6
C8-C7-C13,118.5
C7-C8-C9,127.2
C8-C9-B10,121.3
C9-B10-O11,123.2

OB(O)/C=C/[SiH3]:

bond,length (Å)
O1-B2,1.360
B2-O3,1.368
B2-C4,1.562
C4=C5,1.346
C5-Si6,1.858

angle,value (degrees)
O1-B2-O3,118.0
O1-B2-C4,119.0
O3-B2-C4,123.0
B2-C4-C5,122.8
C4-C5-Si6,123.3